**Bond dissociation enthalpies, computed (isolated molecules, 298.15 K, ±2 kJ/mol)**

FCN=C=S

bond: radicals formed, bond dissociation enthalpy (kJ/mol)
- C-F: [F] (fluorine atom) + [CH2]N=C=S, 429.9
- C-H: F[CH]N=C=S + [H] (hydrogen atom), 382.5
- C-N: [CH2]F + [N]=C=S, 314.5

CCCNS(=O)(=O)c1cccc(N(C)C)c1

- C-H: CCCNS(=O)(=O)c1[c]ccc(N(C)C)c1 + [H] (hydrogen atom), 482.3
- C-H: CCCNS(=O)(=O)c1[c]c(N(C)C)ccc1 + [H] (hydrogen atom), 472.1
- C-H: CCCNS(=O)(=O)c1c[c]cc(N(C)C)c1 + [H] (hydrogen atom), 470.8
- C-H: CCCNS(=O)(=O)c1cc[c]c(N(C)C)c1 + [H] (hydrogen atom), 466.9
- N-H: CCC[N]S(=O)(=O)c1cccc(N(C)C)c1 + [H] (hydrogen atom), 427.0
- C-H: [CH2]CCNS(=O)(=O)c1cccc(N(C)C)c1 + [H] (hydrogen atom), 422.6
- C-H: C[CH]CNS(=O)(=O)c1cccc(N(C)C)c1 + [H] (hydrogen atom), 414.7
- C-N: CCCNS(=O)(=O)c1c[c]ccc1 + C[N]C, 401.8
- C-H: CC[CH]NS(=O)(=O)c1cccc(N(C)C)c1 + [H] (hydrogen atom), 397.1
- C-H: [CH2]N(C)c1cccc(S(=O)(=O)NCCC)c1 + [H] (hydrogen atom), 379.5
- C-C: [CH3] (methyl radical) + [CH2]CNS(=O)(=O)c1cccc(N(C)C)c1, 377.2
- C-N: [CH2]CC + CN(C)c1cccc(S([NH])(=O)=O)c1, 375.8
- C-S: CCCN[S](=O)=O + CN(C)c1c[c]ccc1, 359.5
- C-C: [CH2]C (ethyl radical) + [CH2]NS(=O)(=O)c1cccc(N(C)C)c1, 354.7
- N-S: CCC[NH] + CN(C)c1cccc([S](=O)=O)c1, 309.9
- C-N: CCCNS(=O)(=O)c1cccc([N]C)c1 + [CH3] (methyl radical), 298.2